## Bonds broken and formed, computed (isolated molecules, 298.15 K, bond dissociation enthalpies in kJ/mol, machine-learned potential, ±2 kJ/mol)

CCCC(=O)OCC1CC1 + water (O) -> hydroxymethylcyclopropane (OCC1CC1) + CCCC(=O)O; broken C-O in CCCC(=O)OCC1CC1 363.4, O-H in water (O) 496.4; formed C-O in hydroxymethylcyclopropane (OCC1CC1) 384.6, O-H in CCCC(=O)O 458.2; ΔH 859.8 - 842.8 = 17.0 kJ/mol

BrC1COC(c2ccccc2)C1 + chlorine (ClCl) -> hydrogen chloride (Cl) + Clc1ccc(C2CC(Br)CO2)cc1; broken H-C in BrC1COC(c2ccccc2)C1 472.7, Cl-Cl in chlorine (ClCl) 242.0; formed H-Cl in hydrogen chloride (Cl) 431.1, C-Cl in Clc1ccc(C2CC(Br)CO2)cc1 406.8; ΔH 714.7 - 837.9 = -123.2 kJ/mol

[N-]=[N+]=NC(=O)CC(N)=O + chloromethane (CCl) -> acetamide (CC(N)=O) + [N-]=[N+]=NC(=O)CCl; broken C-C in [N-]=[N+]=NC(=O)CC(N)=O 345.1, C-Cl in chloromethane (CCl) 349.7; formed C-C in acetamide (CC(N)=O) 366.9, C-Cl in [N-]=[N+]=NC(=O)CCl 311.9; ΔH 694.8 - 678.8 = 16.0 kJ/mol

CCc1cc(C=O)cnc1N(C)C + hydrogen sulfide (S) -> methanethiol (CS) + Cc1cc(C=O)cnc1N(C)C; broken C-C in CCc1cc(C=O)cnc1N(C)C 318.7, S-H in hydrogen sulfide (S) 380.5; formed C-S in methanethiol (CS) 311.1, C-H in Cc1cc(C=O)cnc1N(C)C 373.9; ΔH 699.2 - 685.0 = 14.2 kJ/mol